## Computed reaction enthalpies from bond strengths (isolated molecules, 298.15 K, bond dissociation enthalpies in kJ/mol, machine-learned potential, ±3 kJ/mol)

CC(=O)NC1CCCC(S(C)(=O)=O)N1 + methane, C -> dimethyl sulfone, CS(C)(=O)=O + CC(=O)NC1CCCCN1; broken S-C in CC(=O)NC1CCCC(S(C)(=O)=O)N1 283.1, C-H in methane, C 438.0; formed S-C in dimethyl sulfone, CS(C)(=O)=O 302.3, C-H in CC(=O)NC1CCCCN1 390.7; ΔH 721.1 - 693.0 = 28.1 kJ/mol

CC(=O)c1csc(-c2ccccc2)n1 + chlorine, ClCl -> hydrogen chloride, Cl + CC(=O)c1csc(-c2ccc(Cl)cc2)n1; broken H-C in CC(=O)c1csc(-c2ccccc2)n1 473.3, Cl-Cl in chlorine, ClCl 242.0; formed H-Cl in hydrogen chloride, Cl 431.1, C-Cl in CC(=O)c1csc(-c2ccc(Cl)cc2)n1 406.1; ΔH 715.3 - 837.2 = -121.9 kJ/mol

CCc1ncc(C)cn1 + water, O -> Cc1cnc(CCO)nc1 + hydrogen, [H][H]; broken C-H in CCc1ncc(C)cn1 427.5, O-H in water, O 496.4; formed C-O in Cc1cnc(CCO)nc1 407.9, H-H in hydrogen, [H][H] 435.4; ΔH 923.9 - 843.3 = 80.6 kJ/mol